Computed conformers (gas phase, atoms numbered as in the SMILES, hydrogens last, from a machine-learned potential, ±0.1 kcal/mol):

**COc1cccc(C(=O)OCC(F)(F)F)c1**

| conformer | shape | ΔE (kcal/mol) |
| --- | --- | --- |
| 1 | C1-O2-C3-C4 180°; C6-C7-C8-O9 180°; C7-C8-O10-C11 -180°; C8-O10-C11-C12 -179°; O10-C11-C12-F13 -61° | 0.00 |
| 2 | C1-O2-C3-C4 180°; C6-C7-C8-O9 0°; C7-C8-O10-C11 180°; C8-O10-C11-C12 180°; O10-C11-C12-F13 180° | 0.13 |
| 3 | C1-O2-C3-C4 -180°; C6-C7-C8-O9 -179°; C7-C8-O10-C11 -177°; C8-O10-C11-C12 104°; O10-C11-C12-F13 61° | 0.35 |
| 4 | C1-O2-C3-C4 0°; C6-C7-C8-O9 0°; C7-C8-O10-C11 180°; C8-O10-C11-C12 -179°; O10-C11-C12-F13 180° | 0.70 |
| 5 | C1-O2-C3-C4 0°; C6-C7-C8-O9 180°; C7-C8-O10-C11 -180°; C8-O10-C11-C12 180°; O10-C11-C12-F13 -61° | 0.71 |

**COc1cccc(C(=O)OCC=O)c1**

| conformer | shape | ΔE (kcal/mol) |
| --- | --- | --- |
| 1 | C1-O2-C3-C4 -180°; C6-C7-C8-O9 177°; C7-C8-O10-C11 176°; C8-O10-C11-C12 -75°; O10-C11-C12-O13 -1° | 0.00 |
| 2 | C1-O2-C3-C4 180°; C6-C7-C8-O9 1°; C7-C8-O10-C11 -178°; C8-O10-C11-C12 -68°; O10-C11-C12-O13 177° | 0.20 |
| 3 | C1-O2-C3-C4 179°; C6-C7-C8-O9 -5°; C7-C8-O10-C11 175°; C8-O10-C11-C12 -76°; O10-C11-C12-O13 -2° | 0.34 |
| 4 | C1-O2-C3-C4 1°; C6-C7-C8-O9 -2°; C7-C8-O10-C11 176°; C8-O10-C11-C12 -75°; O10-C11-C12-O13 -2° | 0.71 |
| 5 | C1-O2-C3-C4 -180°; C6-C7-C8-O9 179°; C7-C8-O10-C11 180°; C8-O10-C11-C12 -179°; O10-C11-C12-O13 0° | 1.13 |

**COc1cccc(C(=O)OCCN)c1**

| conformer | shape | ΔE (kcal/mol) |
| --- | --- | --- |
| 1 | C1-O2-C3-C4 -180°; C6-C7-C8-O9 178°; C7-C8-O10-C11 -179°; C8-O10-C11-C12 178°; O10-C11-C12-N13 -65° | 0.00 |
| 2 | C1-O2-C3-C4 180°; C6-C7-C8-O9 -178°; C7-C8-O10-C11 180°; C8-O10-C11-C12 -176°; O10-C11-C12-N13 62° | 0.03 |
| 3 | C1-O2-C3-C4 -180°; C6-C7-C8-O9 -178°; C7-C8-O10-C11 179°; C8-O10-C11-C12 -84°; O10-C11-C12-N13 -58° | 0.33 |
| 4 | C1-O2-C3-C4 180°; C6-C7-C8-O9 -3°; C7-C8-O10-C11 -180°; C8-O10-C11-C12 177°; O10-C11-C12-N13 -62° | 0.42 |
| 5 | C1-O2-C3-C4 0°; C6-C7-C8-O9 1°; C7-C8-O10-C11 180°; C8-O10-C11-C12 179°; O10-C11-C12-N13 65° | 0.66 |

**COc1cccc(C(=O)OCOC(C)=O)c1**

| conformer | shape | ΔE (kcal/mol) |
| --- | --- | --- |
| 1 | C1-O2-C3-C4 -179°; C6-C7-C8-O9 -2°; C7-C8-O10-C11 177°; C8-O10-C11-O12 -82°; O10-C11-O12-C13 -79° | 0.00 |
| 2 | C1-O2-C3-C4 178°; C6-C7-C8-O9 -4°; C7-C8-O10-C11 176°; C8-O10-C11-O12 -84°; O10-C11-O12-C13 -78° | 0.01 |
| 3 | C1-O2-C3-C4 -1°; C6-C7-C8-O9 -4°; C7-C8-O10-C11 178°; C8-O10-C11-O12 -83°; O10-C11-O12-C13 -81° | 0.69 |
| 4 | C1-O2-C3-C4 180°; C6-C7-C8-O9 178°; C7-C8-O10-C11 176°; C8-O10-C11-O12 -178°; O10-C11-O12-C13 80° | 1.01 |
| 5 | C1-O2-C3-C4 -180°; C6-C7-C8-O9 179°; C7-C8-O10-C11 180°; C8-O10-C11-O12 -82°; O10-C11-O12-C13 180° | 1.03 |

**COc1cccc(C(=O)OC[N+](=O)[O-])c1**

| conformer | shape | ΔE (kcal/mol) |
| --- | --- | --- |
| 1 | C1-O2-C3-C4 179°; C6-C7-C8-O9 -179°; C7-C8-O10-C11 -177°; C8-O10-C11-N12 80°; O10-C11-N12-O13 -2° | 0.00 |
| 2 | C1-O2-C3-C4 -179°; C6-C7-C8-O9 4°; C7-C8-O10-C11 -176°; C8-O10-C11-N12 79°; O10-C11-N12-O13 -2° | 0.37 |
| 3 | C1-O2-C3-C4 0°; C6-C7-C8-O9 -1°; C7-C8-O10-C11 177°; C8-O10-C11-N12 -79°; O10-C11-N12-O13 2° | 0.69 |
| 4 | C1-O2-C3-C4 0°; C6-C7-C8-O9 -179°; C7-C8-O10-C11 -177°; C8-O10-C11-N12 79°; O10-C11-N12-O13 -2° | 0.79 |

**COc1cccc(C(=O)OCc2ccccc2)c1**

| conformer | shape | ΔE (kcal/mol) |
| --- | --- | --- |
| 1 | C1-O2-C3-C4 -178°; C6-C7-C8-O9 -177°; C7-C8-O10-C11 -177°; C8-O10-C11-C12 85°; O10-C11-C12-C13 -100° | 0.00 |
| 2 | C1-O2-C3-C4 179°; C6-C7-C8-O9 -2°; C7-C8-O10-C11 177°; C8-O10-C11-C12 -85°; O10-C11-C12-C13 -82° | 0.31 |
| 3 | C1-O2-C3-C4 -180°; C6-C7-C8-O9 -180°; C7-C8-O10-C11 180°; C8-O10-C11-C12 -180°; O10-C11-C12-C13 -103° | 0.38 |
| 4 | C1-O2-C3-C4 179°; C6-C7-C8-O9 2°; C7-C8-O10-C11 179°; C8-O10-C11-C12 -178°; O10-C11-C12-C13 -106° | 0.58 |
| 5 | C1-O2-C3-C4 180°; C6-C7-C8-O9 2°; C7-C8-O10-C11 -179°; C8-O10-C11-C12 180°; O10-C11-C12-C13 -39° | 0.83 |